# Bond lengths and angles (calculated, isolated molecules, atoms numbered as in the SMILES, hydrogens last)

## CO[C@@]1(NCc2cncn2/C=N\O)CCCN1

bond: length (Å)
C1-O2: 1.416
O2-C3: 1.421
C3-N4: 1.441
N4-C5: 1.463
C5-C6: 1.486
C6:C7: 1.360
C7:N8: 1.381
N8:C9: 1.303
C9:N10: 1.382
N10-C11: 1.394
C11=N12: 1.275
N12-O13: 1.399
C3-C14: 1.527
C14-C15: 1.535
C15-C16: 1.550
C16-N17: 1.471
N17-C3: 1.450
N10:C6: 1.396

angle: value (degrees)
C1-O2-C3: 114.8
O2-C3-N4: 114.3
O2-C3-C14: 104.5
O2-C3-N17: 109.4
N4-C3-C14: 114.2
N4-C3-N17: 108.2
C14-C3-N17: 105.9
C3-N4-C5: 113.9
N4-C5-C6: 111.1
C5-C6-C7: 131.0
C5-C6-N10: 123.8
C7-C6-N10: 105.2
C6-C7-N8: 111.2
C7-N8-C9: 105.5

## CO[C@@]1(NCc2nc(CCO)cnc2C#CBr)CC[C@@H](SC)NC1

bond: length (Å)
C1-O2: 1.418
O2-C3: 1.417
C3-N4: 1.455
N4-C5: 1.462
C5-C6: 1.501
C6:N7: 1.332
N7:C8: 1.339
C8-C9: 1.501
C9-C10: 1.526
C10-O11: 1.411
C8:C12: 1.396
C12:N13: 1.328
N13:C14: 1.338
C14-C15: 1.432
C15#C16: 1.209
C16-Br17: 1.787
C3-C18: 1.527
C18-C19: 1.526
C19-C20: 1.525
C20-S21: 1.813
S21-C22: 1.801
C20-N23: 1.455
N23-C24: 1.456
C24-C3: 1.533
C14:C6: 1.404

angle: value (degrees)
C1-O2-C3: 115.8
O2-C3-N4: 109.2
O2-C3-C18: 112.5
O2-C3-C24: 103.8
N4-C3-C18: 107.9
N4-C3-C24: 114.4
C18-C3-C24: 109.1
C3-N4-C5: 115.5
N4-C5-C6: 109.0
C5-C6-N7: 118.3
C5-C6-C14: 121.3
N7-C6-C14: 120.5
C6-N7-C8: 118.3
N7-C8-C9: 117.9

## CO[C@@]1(NN)C[C@@H](C(=O)Nc2ccccc2C)N[C@@H]2CC[C@H]21

bond: length (Å)
C1-O2: 1.414
O2-C3: 1.431
C3-N4: 1.443
N4-N5: 1.425
C3-C6: 1.549
C6-C7: 1.532
C7-C8: 1.527
C8=O9: 1.216
C8-N10: 1.365
N10-C11: 1.406
C11:C12: 1.395
C12:C13: 1.391
C13:C14: 1.387
C14:C15: 1.391
C15:C16: 1.390
C16-C17: 1.503
C7-N18: 1.486
N18-C19: 1.459
C19-C20: 1.541
C20-C21: 1.558
C21-C22: 1.544
C22-C3: 1.518
C16:C11: 1.406
C22-C19: 1.515

angle: value (degrees)
C1-O2-C3: 114.8
O2-C3-N4: 113.4
O2-C3-C6: 111.6
O2-C3-C22: 106.0
N4-C3-C6: 108.3
N4-C3-C22: 110.8
C6-C3-C22: 106.6
C3-N4-N5: 114.0
C3-C6-C7: 111.2
C6-C7-C8: 111.9
C6-C7-N18: 114.1
C8-C7-N18: 110.1
C7-C8-O9: 122.4
C7-C8-N10: 112.1

## CO[C@@]1(NN)C[C@@H](C(=O)Nc2ccccc2C)N[C@H]2CC[C@H]21

bond: length (Å)
C1-O2: 1.409
O2-C3: 1.432
C3-N4: 1.449
N4-N5: 1.421
C3-C6: 1.521
C6-C7: 1.520
C7-C8: 1.529
C8=O9: 1.216
C8-N10: 1.363
N10-C11: 1.404
C11:C12: 1.396
C12:C13: 1.390
C13:C14: 1.387
C14:C15: 1.391
C15:C16: 1.390
C16-C17: 1.503
C7-N18: 1.465
N18-C19: 1.459
C19-C20: 1.540
C20-C21: 1.548
C21-C22: 1.543
C22-C3: 1.525
C16:C11: 1.406
C22-C19: 1.558

angle: value (degrees)
C1-O2-C3: 115.2
O2-C3-N4: 113.4
O2-C3-C6: 104.6
O2-C3-C22: 111.3
N4-C3-C6: 109.4
N4-C3-C22: 106.2
C6-C3-C22: 112.0
C3-N4-N5: 112.4
C3-C6-C7: 110.3
C6-C7-C8: 111.7
C6-C7-N18: 112.0
C8-C7-N18: 111.6
C7-C8-O9: 121.6
C7-C8-N10: 112.8

## CO[C@@]1(NN)C[C@H](C(=O)Nc2ccccc2C)N[C@@H]2CC[C@@H]21

bond: length (Å)
C1-O2: 1.419
O2-C3: 1.425
C3-N4: 1.452
N4-N5: 1.419
C3-C6: 1.524
C6-C7: 1.537
C7-C8: 1.535
C8=O9: 1.219
C8-N10: 1.356
N10-C11: 1.403
C11:C12: 1.395
C12:C13: 1.391
C13:C14: 1.388
C14:C15: 1.391
C15:C16: 1.390
C16-C17: 1.503
C7-N18: 1.469
N18-C19: 1.451
C19-C20: 1.545
C20-C21: 1.549
C21-C22: 1.548
C22-C3: 1.526
C16:C11: 1.405
C22-C19: 1.557

angle: value (degrees)
C1-O2-C3: 115.2
O2-C3-N4: 109.3
O2-C3-C6: 112.0
O2-C3-C22: 103.1
N4-C3-C6: 107.1
N4-C3-C22: 115.2
C6-C3-C22: 110.2
C3-N4-N5: 117.2
C3-C6-C7: 112.1
C6-C7-C8: 108.7
C6-C7-N18: 115.5
C8-C7-N18: 112.4
C7-C8-O9: 120.4
C7-C8-N10: 113.3

## CO[C@@]1(NN)C[C@@H](F)[C@@H]2CCC[C@@H]2S1

bond: length (Å)
C1-O2: 1.420
O2-C3: 1.415
C3-N4: 1.450
N4-N5: 1.426
C3-C6: 1.519
C6-C7: 1.512
C7-F8: 1.398
C7-C9: 1.514
C9-C10: 1.530
C10-C11: 1.544
C11-C12: 1.547
C12-C13: 1.537
C13-S14: 1.811
S14-C3: 1.834
C13-C9: 1.532

angle: value (degrees)
C1-O2-C3: 115.8
O2-C3-N4: 113.6
O2-C3-C6: 104.6
O2-C3-S14: 108.5
N4-C3-C6: 111.1
N4-C3-S14: 107.8
C6-C3-S14: 111.3
C3-N4-N5: 114.6
C3-C6-C7: 112.8
C6-C7-F8: 107.6
C6-C7-C9: 113.4
F8-C7-C9: 108.1
C7-C9-C10: 111.9
C7-C9-C13: 111.6